Geometry, calculated (isolated molecules, Å, at the energy minimum)

20
C9H9NO
H 0.198 1.514 2.044
C -0.132 0.558 0.160
H -2.026 0.875 -0.788
C -1.009 0.532 -0.926
H 1.049 -0.707 -3.325
C 1.176 0.118 -0.030
H 1.879 0.129 0.792
C 1.595 -0.334 -1.281
C -0.592 0.080 -2.175
H -0.169 -0.889 2.506
H -1.836 -1.299 0.973
C -1.022 -0.218 2.366
C -0.601 0.983 1.523
H -1.286 0.070 -3.003
H -1.352 0.118 3.347
C 0.711 -0.357 -2.361
H -1.450 1.659 1.430
C 2.948 -0.780 -1.457
O -2.121 -0.911 1.804
N 4.039 -1.141 -1.598

Structure: N#Cc1cccc(CCO)c1

30
C16H12ClN
H -1.187 1.523 0.730
C -0.222 0.406 -0.848
H 0.509 -0.950 -2.341
C 0.811 1.476 -1.091
C 3.139 1.059 1.882
H -3.915 -2.433 0.614
H -3.798 -4.508 -0.776
H 1.470 1.156 -1.899
H -2.916 -0.176 1.163
H 1.005 3.834 0.264
C -2.187 -1.544 -0.340
Cl -1.995 -5.246 -2.807
C -2.165 -0.338 0.399
C 1.602 3.054 0.718
C -3.092 -3.701 -0.891
H 0.314 2.388 -1.427
H 3.737 0.279 2.332
H 2.314 4.316 2.301
C -1.207 0.607 0.153
H 2.413 -0.202 0.306
C 1.623 1.786 0.143
C 3.111 2.330 2.451
C -2.060 -3.797 -1.854
C -0.227 -0.761 -1.571
C 2.342 3.327 1.866
C -3.146 -2.563 -0.136
C -1.204 -1.756 -1.334
N -1.156 -2.896 -2.086
C 2.399 0.790 0.739
H 3.686 2.538 3.342

Structure: Clc1ccc2ccc(Cc3ccccc3)cc2n1

23
C7H15N
N 1.459 0.617 -1.606
H 1.727 -1.771 0.404
H -2.091 3.545 -0.109
C 0.323 -0.152 0.449
H 2.341 0.562 0.349
C 1.386 0.765 -0.151
C 0.665 -1.620 0.190
H 0.180 -3.628 0.843
H 2.018 1.359 -2.003
H 1.917 -0.250 -1.852
C -1.076 0.207 -0.065
H -1.209 -2.555 0.786
C -1.775 2.577 -0.471
C -0.147 -2.604 1.021
H -1.791 -0.529 0.309
H 0.524 -1.838 -0.872
H -0.032 -2.398 2.086
H -1.674 2.451 -1.541
H 1.122 1.802 0.059
H -1.074 0.146 -1.154
H 0.344 0.009 1.534
C -1.519 1.570 0.362
H -1.621 1.733 1.432

Structure: C=CC[C@@H](CC)CN

22
C7H12ClNO
C -2.976 0.085 -0.242
C -1.853 -0.122 0.742
H 0.334 -1.215 1.996
O -2.042 -0.102 1.936
C -0.469 -0.416 0.177
H -0.795 0.508 -1.771
H 2.741 -0.714 1.407
C -0.080 0.526 -0.956
N 1.209 0.244 -1.444
H 2.387 1.259 -0.006
C 0.602 -0.463 1.257
H 1.976 -1.751 0.206
H -2.971 -0.694 -1.004
C 2.278 0.262 -0.447
H -0.542 -1.403 -0.300
H 0.616 0.497 1.777
C 1.966 -0.749 0.641
H -2.849 1.046 -0.742
H -3.922 0.082 0.290
H 3.207 0.011 -0.956
Cl -0.248 2.283 -0.325
H 1.429 0.827 -2.238

Structure: CC(=O)[C@@H]1CCCN[C@@H]1Cl

29
C14H12N2O
H -0.829 -1.639 -2.643
C 1.945 0.106 -1.830
C -0.316 2.121 1.474
H -1.515 2.051 4.644
C -2.031 0.660 3.095
C 2.919 -2.378 -1.354
C 3.280 -0.141 -1.535
N 3.778 -1.357 -1.298
C -0.405 -0.756 -2.165
H 3.986 0.678 -1.487
H 0.349 2.671 0.824
H -2.706 0.090 3.717
C -0.987 1.011 0.965
C -1.179 -0.495 -0.874
N -3.760 -0.449 -1.399
H -0.991 -1.302 -0.160
O -0.727 0.732 -0.356
C -0.509 2.491 2.794
C -2.631 -0.458 -1.155
H -0.559 0.094 -2.828
H 1.604 1.116 -2.008
H 3.334 -3.360 -1.166
H 0.927 -3.106 -1.678
C 1.056 -0.963 -1.886
C -1.367 1.761 3.614
C -1.850 0.275 1.766
H -2.400 -0.571 1.383
C 1.567 -2.233 -1.640
H 0.016 3.351 3.186

Structure: N#C[C@@H](Cc1ccncc1)Oc1ccccc1

25
C6H11NO6S
S 1.706 1.561 -0.924
H 1.496 0.643 -3.017
H -3.341 0.461 -1.355
H -3.455 1.086 0.308
O 2.882 2.325 -1.221
H -0.820 -2.897 0.474
O 0.873 0.287 1.266
H 2.346 1.683 1.301
C 2.038 0.839 0.690
C -0.669 -1.447 1.696
H -2.166 1.648 -0.777
H 0.752 -0.413 -1.780
H 2.835 0.105 0.593
H -2.192 0.026 1.926
O -0.949 -2.774 1.422
C 0.684 -1.041 1.092
N -1.695 -0.529 1.255
O -1.176 -0.951 -0.873
C -2.776 0.792 -0.489
O 0.421 2.194 -0.866
H 2.544 -0.363 -1.976
O 1.472 -1.782 0.585
C 1.615 0.197 -2.031
C -1.835 -0.297 -0.074
H -0.589 -1.349 2.777

Structure: CC(=O)N[C@@H](O)C(=O)OCS(C)(=O)=O